## Conformers (computed, gas phase, atoms numbered as in the SMILES, hydrogens last, ±0.4 kJ/mol)

### CP(C)[C@H]1CC[C@H](C(F)(F)F)c2[nH]cnc2C1

conformer: shape | relative energy (kJ/mol)
1: C1-P2-C4-C5 71°; C6-C7-C8-F9 178° | 0.00
2: C1-P2-C4-C5 -85°; C6-C7-C8-F9 -64° | 2.05
3: C1-P2-C4-C5 -84°; C6-C7-C8-F9 178° | 2.98
4: C1-P2-C4-C5 75°; C6-C7-C8-F9 -66° | 5.97
5: C1-P2-C4-C5 59°; C6-C7-C8-F9 -68° | 12.82

### CP(C)[C@H]1CC[C@@H](C(F)(F)F)c2[nH]cnc2C1

1: C1-P2-C4-C5 162°; C6-C7-C8-F9 -59° | 0.00
2: C1-P2-C4-C5 72°; C6-C7-C8-F9 -170° | 0.85
3: C1-P2-C4-C5 176°; C6-C7-C8-F9 -51° | 2.95
4: C1-P2-C4-C5 -43°; C6-C7-C8-F9 -51° | 5.02
5: C1-P2-C4-C5 -170°; C6-C7-C8-F9 -57° | 7.50

### CP(C)[C@H]1CC[C@H]([C@@H](O)[C@H]2CCC[C@H](/C=N/O)CC2)SC1

1: C1-P2-C4-C5 70°; C6-C7-C8-O9 -61°; C7-C8-O9-H35 -46°; C7-C8-C10-C11 54°; C13-C14-C15-N16 -125°; P2 on C4 equatorial; C8 on C7 equatorial | 0.00
2: C1-P2-C4-C5 -43°; C6-C7-C8-O9 63°; C7-C8-O9-H35 -73°; C7-C8-C10-C11 177°; C13-C14-C15-N16 112°; P2 on C4 equatorial; C8 on C7 equatorial | 2.04
3: C1-P2-C4-C5 56°; C6-C7-C8-O9 -61°; C7-C8-O9-H35 -51°; C7-C8-C10-C11 146°; C13-C14-C15-N16 118°; P2 on C4 equatorial; C8 on C7 equatorial | 5.48
4: C1-P2-C4-C5 60°; C6-C7-C8-O9 -60°; C7-C8-O9-H35 -51°; C7-C8-C10-C11 146°; C13-C14-C15-N16 -5°; P2 on C4 equatorial; C8 on C7 equatorial | 6.67
5: C1-P2-C4-C5 61°; C6-C7-C8-O9 -66°; C7-C8-O9-H35 -60°; C7-C8-C10-C11 53°; C13-C14-C15-N16 -119° | 9.05

### CP(C)[C@H]1CC[C@H]([C@@H](O)[C@@H]2CCC[C@H](/C=N/O)CC2)SC1

1: C1-P2-C4-C5 69°; C6-C7-C8-O9 58°; C7-C8-O9-H35 -73°; C7-C8-C10-C11 -69°; C13-C14-C15-N16 -4°; P2 on C4 equatorial; C8 on C7 equatorial | 0.00
2: C1-P2-C4-C5 -87°; C6-C7-C8-O9 -71°; C7-C8-O9-H35 -59°; C7-C8-C10-C11 -177°; C13-C14-C15-N16 -132° | 13.57
3: C1-P2-C4-C5 45°; C6-C7-C8-O9 48°; C7-C8-O9-H35 74°; C7-C8-C10-C11 -71°; C13-C14-C15-N16 -5° | 18.83
4: C1-P2-C4-C5 -56°; C6-C7-C8-O9 48°; C7-C8-O9-H35 74°; C7-C8-C10-C11 -70°; C13-C14-C15-N16 118° | 20.56
5: C1-P2-C4-C5 -179°; C6-C7-C8-O9 -44°; C7-C8-O9-H35 -55°; C7-C8-C10-C11 60°; C13-C14-C15-N16 -138° | 20.79

### CP(C)[C@H]1CC[C@@H]([C@H](O)[C@H]2CCC[C@H](/C=N\O)CC2)SC1

1: C1-P2-C4-C5 69°; C6-C7-C8-O9 -39°; C7-C8-O9-H35 -71°; C7-C8-C10-C11 74°; C13-C14-C15-N16 84°; P2 on C4 equatorial; C8 on C7 axial | 0.00
2: C1-P2-C4-C5 175°; C6-C7-C8-O9 58°; C7-C8-O9-H35 50°; C7-C8-C10-C11 -175°; C13-C14-C15-N16 158° | 6.02
3: C1-P2-C4-C5 180°; C6-C7-C8-O9 -57°; C7-C8-O9-H35 -69°; C7-C8-C10-C11 -88°; C13-C14-C15-N16 158°; P2 on C4 equatorial; C8 on C7 axial | 10.36
4: C1-P2-C4-C5 70°; C6-C7-C8-O9 69°; C7-C8-O9-H35 -81°; C7-C8-C10-C11 -173°; C13-C14-C15-N16 118°; P2 on C4 equatorial; C8 on C7 axial | 12.27
5: C1-P2-C4-C5 -44°; C6-C7-C8-O9 -57°; C7-C8-O9-H35 -177°; C7-C8-C10-C11 -90°; C13-C14-C15-N16 -73°; P2 on C4 equatorial; C8 on C7 axial | 15.53

### CP(C)[C@H]1CC[C@H](/C=N/O)C[C@@H]1S(C)(=O)=O

1: C1-P2-C4-C5 74°; C6-C7-C8-N9 117°; C8-N9-O10-H30 -179°; C11-C12-S13-C14 149°; P2 on C4 equatorial; C8 on C7 equatorial; S13 on C12 equatorial | 0.00
2: C1-P2-C4-C5 -27°; C6-C7-C8-N9 -2°; C8-N9-O10-H30 179°; C11-C12-S13-C14 149°; P2 on C4 equatorial; C8 on C7 equatorial; S13 on C12 equatorial | 1.09
3: C1-P2-C4-C5 142°; C6-C7-C8-N9 122°; C8-N9-O10-H30 180°; C11-C12-S13-C14 49°; P2 on C4 equatorial; C8 on C7 equatorial; S13 on C12 equatorial | 1.21
4: C1-P2-C4-C5 63°; C6-C7-C8-N9 -125°; C8-N9-O10-H30 -180°; C11-C12-S13-C14 56° | 1.27
5: C1-P2-C4-C5 137°; C6-C7-C8-N9 -119°; C8-N9-O10-H30 180°; C11-C12-S13-C14 153°; P2 on C4 equatorial; C8 on C7 equatorial; S13 on C12 equatorial | 3.76